## (BaO)5 clusters (from a machine-learned potential, ±0.05 eV), calculated

isomer  shape    neighbours per atom  relative energy (eV)
A       compact  3.0                  0.0
B       compact  3.2                  0.3
C       long     2.8                  1.6
D       long     2.6                  1.7

Isomer A (Å):
atom,x,y,z
Ba,2.454,0.863,-1.933
O,-1.024,-1.236,0.830
Ba,-0.840,0.827,-0.430
O,1.440,0.820,0.191
Ba,0.993,-2.306,-2.900
O,0.206,-0.021,-2.480
O,0.245,-3.396,-0.866
Ba,-1.771,-3.218,0.097
Ba,1.591,-1.636,0.594
O,2.767,-1.445,-1.598

Neighbours:
Ba: 3 with 3 O, 1 with 2 O, 1 with 4 O
O: 5 with 3 Ba

Isomer B (Å):
Ba 0.657 -1.311 6.029
O 2.062 0.475 5.245
Ba -1.980 1.093 5.114
O -0.533 0.527 6.914
Ba 1.197 0.574 3.016
O -1.418 3.565 5.925
Ba -1.013 4.572 4.047
O -0.571 -0.653 4.065
Ba 0.918 2.348 6.394
O 0.046 2.549 3.732

Neighbours:
Ba: 2 with 3 O, 2 with 4 O, 1 with 2 O
O: 4 with 3 Ba, 1 with 4 Ba

Isomer C (Å):
atom,x,y,z
Ba,2.182,2.458,4.703
O,1.845,1.017,6.581
Ba,-0.471,0.294,6.013
O,-1.718,-2.119,5.614
Ba,-2.694,-3.739,5.043
O,-0.976,2.290,7.413
Ba,-1.008,3.902,5.647
O,1.319,4.097,6.249
Ba,1.253,2.677,8.201
O,-0.158,2.090,4.327

Neighbours:
Ba: 3 with 3 O, 1 with 4 O, 1 with 1 O
O: 4 with 3 Ba, 1 with 2 Ba

* * *

## (TlF)3 clusters (±0.5 kcal/mol)

| isomer | shape | neighbours per atom | relative energy (kcal/mol) |
| --- | --- | --- | --- |
| A | compact | 2.3 | 0 |
| B | flattened | 2.0 | 1 |
| C | compact | 2.0 | 1 |
| D | long | 2.3 | 40 |

Isomer A (Å):
6
Tl3F3
Tl      3.214      0.101      1.817
Tl     -0.117      0.054      0.369
F       1.091      0.626      2.539
F       2.104      1.293      0.188
Tl      1.091      3.048      1.735
F      -0.744      2.206      0.706

Neighbours:
F: 2 with 2 Tl, 1 with 3 Tl
Tl: 2 with 2 F, 1 with 3 F

Isomer B (Å):
6
Tl3F3
Tl     -0.358      0.531      0.289
F      -0.570      2.446      1.406
Tl      1.463      3.153      2.365
F       1.516      1.635      4.170
F       1.678      0.652      1.476
Tl      2.171     -0.396      3.531

Neighbours:
F: 3 with 2 Tl
Tl: 3 with 2 F

Isomer C (Å):
F (-2.12, 0.49, -2.45); Tl (-2.61, -0.51, -0.51); F (0.11, -1.95, -2.31); F (-0.27, -0.18, -0.23); Tl (0.17, 0.39, -2.80); Tl (0.93, -2.20, -0.23)

Neighbours:
F: 3 with 2 Tl
Tl: 3 with 2 F

* * *

## (ZnSe)5 clusters (±0.05 eV)

| isomer | shape | neighbours per atom | relative energy (eV) |
| --- | --- | --- | --- |
| A | compact | 2.8 | 0.0 |
| B | flattened | 2.0 | 0.3 |
| C | flat | 2.0 | 0.4 |
| D | compact | 2.6 | 0.5 |
| E | flattened | 2.2 | 0.6 |
| F | long | 2.4 | 0.6 |

Isomer A (Å):
Se 0.769 0.067 0.448
Se -1.879 0.178 -2.929
Zn -0.441 -0.949 -1.450
Zn 2.555 0.544 -1.092
Se 4.173 -1.288 -0.903
Zn 1.998 -1.967 -0.084
Zn 2.593 -1.587 -2.754
Se 2.475 0.752 -3.559
Se 0.827 -3.009 -1.947
Zn 0.179 0.735 -3.590

Neighbours:
Se: 4 with 3 Zn, 1 with 2 Zn
Zn: 4 with 3 Se, 1 with 2 Se

Isomer B (Å):
atom,x,y,z
Se,-0.109,2.068,-1.871
Se,-0.227,-1.554,-4.551
Zn,-0.148,0.232,-3.182
Zn,2.111,2.207,-2.240
Se,4.575,-1.085,0.460
Zn,3.621,-2.527,-0.992
Zn,4.489,0.566,-1.070
Se,4.340,2.233,-2.583
Se,2.742,-4.110,-2.332
Zn,1.279,-2.723,-3.343

Neighbours:
Se: 5 with 2 Zn
Zn: 5 with 2 Se

Isomer C (Å):
10
Zn5Se5
Zn      2.875      0.010     -0.007
Se      3.077      2.252     -0.044
Zn      0.879      2.738     -0.001
Se     -1.196      3.612      0.047
Zn     -2.336      1.671     -0.001
Se     -3.814     -0.027     -0.046
Zn     -2.327     -1.716     -0.005
Se     -1.164     -3.644      0.034
Zn      0.898     -2.739      0.025
Se      3.091     -2.231      0.025

Neighbours:
Se: 5 with 2 Zn
Zn: 5 with 2 Se

* * *

## B2O3 clusters (from a machine-learned potential, ±0.05 eV)

isomer	shape	neighbours per atom	relative energy (eV)
A	flat	1.6	0.0
B	flat	2.0	3.9
C	flat	1.6	4.7
D	flat	1.6	5.7
E	long	1.6	7.0
F	compact	2.4	7.2
G	flat	2.0	7.2

Isomer A (Å):
O (-0.11, -1.99, -0.09); B (-0.33, 1.44, 1.06); O (-0.31, 2.31, 1.90); O (-0.36, 0.52, 0.11); B (-0.23, -0.80, 0.03)

Neighbours:
B: 2 with 2 O
O: 2 with 1 B, 1 with 2 B

Isomer B (Å):
O (0.36, 1.25, 1.33); O (0.27, -1.08, 0.46); B (-0.26, -0.92, -0.82); O (-0.43, 0.46, -0.88); B (0.09, 0.31, 0.41)

Neighbours:
B: 1 with 2 O, 1 with 3 O
O: 2 with 2 B, 1 with 1 B

Isomer C (Å):
5
B2O3
B       0.621     -0.820      0.799
O       1.095     -1.653      1.521
B      -0.034      0.332     -0.200
O      -0.126      0.693     -1.490
O      -0.783      1.446     -0.189

Neighbours:
B: 1 with 1 B and 1 O, 1 with 1 B and 2 O
O: 3 with 1 B